## Calculated conformers (isolated molecules, atoms numbered as in the SMILES, hydrogens last, from a machine-learned potential, ±0.1 kcal/mol)

### C=C(C)[C@H]1C=C1CO

| conformer | shape | relative energy (kcal/mol) |
| --- | --- | --- |
| 1 | C1-C2-C4-C5 -18°; C5-C6-C7-O8 -1°; C6-C7-O8-H18 54° | 0.00 |
| 2 | C1-C2-C4-C5 -20°; C5-C6-C7-O8 -141°; C6-C7-O8-H18 -54° | 0.54 |
| 3 | C1-C2-C4-C5 -17°; C5-C6-C7-O8 -139°; C6-C7-O8-H18 58° | 0.78 |
| 4 | C1-C2-C4-C5 -23°; C5-C6-C7-O8 -2°; C6-C7-O8-H18 -179° | 1.18 |

### Cc1cccc(CO)c1C(C)(C)c1cnc(N(C)C)nc1N(C)C

| conformer | shape | relative energy (kcal/mol) |
| --- | --- | --- |
| 1 | C5-C6-C7-O8 -100°; C6-C7-O8-H33 -35°; C6-C9-C10-C11 -6°; C9-C10-C13-C14 -127°; N15-C16-N17-C18 -168° | 0.00 |
| 2 | C5-C6-C7-O8 -100°; C6-C7-O8-H33 -35°; C6-C9-C10-C11 -6°; C9-C10-C13-C14 -127°; N15-C16-N17-C18 14° | 0.00 |
| 3 | C5-C6-C7-O8 98°; C6-C7-O8-H33 33°; C6-C9-C10-C11 -1°; C9-C10-C13-C14 129°; N15-C16-N17-C18 -15° | 0.44 |
| 4 | C5-C6-C7-O8 -6°; C6-C7-O8-H33 -179°; C6-C9-C10-C11 -7°; C9-C10-C13-C14 -128°; N15-C16-N17-C18 -166° | 5.23 |

### CO[C@H]1C[C@H]2CC[C@H](SC)[C@H]21

| conformer | shape | relative energy (kcal/mol) |
| --- | --- | --- |
| 1 | C1-O2-C3-C4 73°; C7-C8-S9-C10 71° | 0.00 |
| 2 | C1-O2-C3-C4 73°; C7-C8-S9-C10 172° | 0.12 |
| 3 | C1-O2-C3-C4 179°; C7-C8-S9-C10 -60° | 1.20 |
| 4 | C1-O2-C3-C4 176°; C7-C8-S9-C10 69° | 1.23 |
| 5 | C1-O2-C3-C4 74°; C7-C8-S9-C10 -62° | 1.92 |

### CO[C@H]1C[C@H]2CC[C@H](SC)[C@@H]21

| conformer | shape | relative energy (kcal/mol) |
| --- | --- | --- |
| 1 | C1-O2-C3-C4 72°; C7-C8-S9-C10 174° | 0.00 |
| 2 | C1-O2-C3-C4 -174°; C7-C8-S9-C10 171° | 0.41 |
| 3 | C1-O2-C3-C4 -175°; C7-C8-S9-C10 67° | 1.10 |
| 4 | C1-O2-C3-C4 -61°; C7-C8-S9-C10 175° | 1.62 |
| 5 | C1-O2-C3-C4 75°; C7-C8-S9-C10 69° | 1.85 |

### CO[C@H]1C[C@H]2CC[C@@H](SC)[C@H]21

| conformer | shape | relative energy (kcal/mol) |
| --- | --- | --- |
| 1 | C1-O2-C3-C4 161°; C7-C8-S9-C10 -83° | 0.00 |
| 2 | C1-O2-C3-C4 76°; C7-C8-S9-C10 -88° | 0.24 |
| 3 | C1-O2-C3-C4 167°; C7-C8-S9-C10 34° | 0.58 |
| 4 | C1-O2-C3-C4 71°; C7-C8-S9-C10 168° | 1.86 |
| 5 | C1-O2-C3-C4 -174°; C7-C8-S9-C10 -63° | 2.81 |

### COCC(=O)Cc1ccncc1

| conformer | shape | relative energy (kcal/mol) |
| --- | --- | --- |
| 1 | C1-O2-C3-C4 -173°; O2-C3-C4-O5 -155°; C3-C4-C6-C7 68°; C4-C6-C7-C8 -107° | 0.00 |
| 2 | C1-O2-C3-C4 174°; O2-C3-C4-O5 157°; C3-C4-C6-C7 -70°; C4-C6-C7-C8 -74° | 0.00 |
| 3 | C1-O2-C3-C4 -84°; O2-C3-C4-O5 146°; C3-C4-C6-C7 92°; C4-C6-C7-C8 -119° | 0.62 |